Geometry of O=Cc1ccncc1CO, C7H7NO2 (computed, isolated molecules, Å, at the energy minimum)

17
C7H7NO2
O 0.7944 -1.1819 -2.2209
C 1.3822 -0.6196 -1.3222
C 0.7520 0.0104 -0.1411
C 1.5741 0.7747 0.6811
C 1.0301 1.3937 1.7988
N -0.2542 1.2795 2.1346
C -1.0305 0.5349 1.3420
C -0.6031 -0.1260 0.1931
C -1.5887 -0.9421 -0.6042
O -1.8727 -0.3878 -1.8708
H 2.4818 -0.5410 -1.3453
H 2.6253 0.8871 0.4508
H 1.6459 1.9992 2.4502
H -2.0693 0.4566 1.6391
H -1.2228 -1.9674 -0.7014
H -2.5308 -0.9718 -0.0596
H -1.1137 -0.5985 -2.4242

Rotational constants (GHz): 2.267, 1.198, 0.820